Conformers (computed, gas phase, atoms numbered as in the SMILES, hydrogens last, from a machine-learned potential, ±0.4 kJ/mol)

CCC(C)(C)[C@@H]1[C@@H](C)[C@@H]2C[C@@H](COc3cnc(/C=N/O)cn3)C[C@H]21

conformer,shape,ΔE (kJ/mol)
1,C1-C2-C3-C4 -64°; C2-C3-C6-C7 163°; C10-C11-C12-O13 59°; C11-C12-O13-C14 -179°; C12-O13-C14-C15 -179°,0.00
2,C1-C2-C3-C4 -64°; C2-C3-C6-C7 161°; C10-C11-C12-O13 179°; C11-C12-O13-C14 -179°; C12-O13-C14-C15 -179°,0.97
3,C1-C2-C3-C4 68°; C2-C3-C6-C7 -169°; C10-C11-C12-O13 -68°; C11-C12-O13-C14 175°; C12-O13-C14-C15 -180°,1.70
4,C1-C2-C3-C4 61°; C2-C3-C6-C7 -73°; C10-C11-C12-O13 56°; C11-C12-O13-C14 180°; C12-O13-C14-C15 178°,1.94
5,C1-C2-C3-C4 62°; C2-C3-C6-C7 -69°; C10-C11-C12-O13 178°; C11-C12-O13-C14 -179°; C12-O13-C14-C15 179°,2.89

CCC(C)(C)[C@@H]1[C@@H](C)[C@@H]2C[C@H](COc3cnc(/C=N\O)cn3)C[C@@H]21

conformer,shape,ΔE (kJ/mol)
1,C1-C2-C3-C4 179°; C2-C3-C6-C7 -64°; C10-C11-C12-O13 58°; C11-C12-O13-C14 81°; C12-O13-C14-C15 -179°,0.00
2,C1-C2-C3-C4 -60°; C2-C3-C6-C7 170°; C10-C11-C12-O13 178°; C11-C12-O13-C14 -179°; C12-O13-C14-C15 179°; hydrogen bond O20-H···N16 1.79 Å,0.36
3,C1-C2-C3-C4 -178°; C2-C3-C6-C7 168°; C10-C11-C12-O13 -62°; C11-C12-O13-C14 179°; C12-O13-C14-C15 -180°; hydrogen bond O20-H···N16 1.79 Å,1.14
4,C1-C2-C3-C4 61°; C2-C3-C6-C7 -63°; C10-C11-C12-O13 62°; C11-C12-O13-C14 180°; C12-O13-C14-C15 179°; hydrogen bond O20-H···N16 1.79 Å,1.54
5,C1-C2-C3-C4 -52°; C2-C3-C6-C7 -64°; C10-C11-C12-O13 -61°; C11-C12-O13-C14 178°; C12-O13-C14-C15 -179°; hydrogen bond O20-H···N16 1.79 Å,3.38

CCC(C)(C)[C@@H]1[C@H](NC)CCCCC[C@@H]1[N+](=O)[O-]

conformer,shape,ΔE (kJ/mol)
1,C1-C2-C3-C4 -65°; C2-C3-C6-C7 -153°; C6-C7-N8-C9 169°; C14-C15-N16-O17 80°; hydrogen bond N8-H···O18 2.03 Å,0.00
2,C1-C2-C3-C4 -177°; C2-C3-C6-C7 -155°; C6-C7-N8-C9 156°; C14-C15-N16-O17 -22°,0.19
3,C1-C2-C3-C4 -55°; C2-C3-C6-C7 -40°; C6-C7-N8-C9 157°; C14-C15-N16-O17 158°,5.16
4,C1-C2-C3-C4 -174°; C2-C3-C6-C7 -74°; C6-C7-N8-C9 166°; C14-C15-N16-O17 -24°; hydrogen bond N8-H···O17 2.20 Å,8.46

CCC(C)(C)[C@@H]1CC[C@@H]2NCS[C@H]2CC1

conformer,shape,ΔE (kJ/mol)
1,C1-C2-C3-C4 62°; C2-C3-C6-C7 -48°,0.00
2,C1-C2-C3-C4 -52°; C2-C3-C6-C7 -47°,3.85
3,C1-C2-C3-C4 67°; C2-C3-C6-C7 -154°,11.13
4,C1-C2-C3-C4 -153°; C2-C3-C6-C7 -50°,11.77
5,C1-C2-C3-C4 -59°; C2-C3-C6-C7 73°,13.97

CCC(C)(C)[C@@H]1CC[C@H]2NCS[C@@H]2CC1

conformer,shape,ΔE (kJ/mol)
1,C1-C2-C3-C4 174°; C2-C3-C6-C7 -178°,0.00
2,C1-C2-C3-C4 -59°; C2-C3-C6-C7 66°,2.38
3,C1-C2-C3-C4 -47°; C2-C3-C6-C7 -52°,4.13
4,C1-C2-C3-C4 178°; C2-C3-C6-C7 46°,6.30
5,C1-C2-C3-C4 62°; C2-C3-C6-C7 -47°,8.87

CCC(C)(C)[C@H]1CC[C@@H]2NCS[C@@H]2CC1

conformer,shape,ΔE (kJ/mol)
1,C1-C2-C3-C4 60°; C2-C3-C6-C7 -58°,0.00
2,C1-C2-C3-C4 69°; C2-C3-C6-C7 72°,0.85
3,C1-C2-C3-C4 48°; C2-C3-C6-C7 46°,8.08
4,C1-C2-C3-C4 -34°; C2-C3-C6-C7 -175°,8.09
5,C1-C2-C3-C4 -177°; C2-C3-C6-C7 84°,9.20